## Heats of reaction, calculated (gas phase, 298.15 K, from a machine-learned potential, ±3 kJ/mol)

reaction	type	heat of reaction (kJ/mol)	Gibbs energy of reaction (kJ/mol)
OB(O)c1[nH]nc(Br)c1Cl + Cl ⇌ OB(O)c1cc(Br)n[nH]1 + ClCl	reverse of the chlorination of the aromatic ring	116.0	112.6
OB(O)c1cc(Cl)n[nH]1 + Br ⇌ OB(O)c1cc(Br)n[nH]1 + Cl	reverse of the exchange of bromine for chlorine	-3.8	-3.7
O=[N+]([O-])c1c(Br)n[nH]c1B(O)O + O ⇌ OB(O)c1cc(Br)n[nH]1 + O[N+](=O)[O-]	reverse of the nitration of the aromatic ring with nitric acid	121.2	111.5